Computed enthalpies of isomers (gas phase, 298.15 K):

C9H14O2 (±0.2 kcal/mol)

isomer,ΔH relative to the lowest isomer listed (kcal/mol)
C=C(C)[C@@H]1C(=O)OC[C@H]1CC,0.0
C=C(C)[C@@H]1C(=O)OC[C@@H]1CC,2.3

C15H22N2OS (±0.8 kcal/mol)

isomer,ΔH relative to the lowest isomer listed (kcal/mol)
Cc1cncc([C@@H](O)C[C@]23CCC[C@H]2CCCS3)n1,0.0
CCc1ccc(C(C)=O)c(C[C@@H]2CSCN[C@@H]2N)c1,2.0
c1cc(CCC[C@@]23CCO[C@@H]2CCCSC3)ncn1,13.3
c1cnc(S[C@@H]2CC[C@@H](C[C@H]3CCCCO3)C2)cn1,15.2

C13H14OSi (±0.7 kcal/mol)

isomer,ΔH relative to the lowest isomer listed (kcal/mol)
[SiH3]Cc1cccc(Oc2ccccc2)c1,0.0
COc1ccc(-c2ccc([SiH3])cc2)cc1,1.6

C9H16N2O (±0.2 kcal/mol)

isomer,ΔH relative to the lowest isomer listed (kcal/mol)
O/N=C/[C@@H]1CC[C@@H]2NCCC[C@@H]12,0.0
O/N=C/[C@@H]1CC[C@H]2NCCC[C@@H]12,0.7
O/N=C/[C@@H]1CC[C@H]2NCCC[C@H]12,1.5
O/N=C/[C@@H]1CC[C@@H]2NCCC[C@H]12,2.1

C16H25N5O2S (±0.3 kcal/mol)

isomer,ΔH relative to the lowest isomer listed (kcal/mol)
COc1nnc(C(C)(C)C)c([C@@H](c2nncs2)[C@@H](C)O)c1N(C)C,0.0
COc1nnc(C(C)(C)C)c([C@@H](c2nncs2)[C@H](C)O)c1N(C)C,2.1

C17H24N2O (±0.3 kcal/mol)

isomer,ΔH relative to the lowest isomer listed (kcal/mol)
C[C@@H](C1CCCCC1)[C@]1(NC(=O)c2ccccc2)CN1,0.0
C[C@@H](C1CCCCC1)[C@@]1(NC(=O)c2ccccc2)CN1,0.3

C8H11FN4O3 (±0.7 kcal/mol)

isomer,ΔH relative to the lowest isomer listed (kcal/mol)
CC(C)(CC(N)=O)n1nc(F)nc1C(=O)O,0.0
COc1nnncc1C[C@@](O)(F)NC(C)=O,43.4

C8H16N2O2S (±0.6 kcal/mol)

isomer,ΔH relative to the lowest isomer listed (kcal/mol)
CSCNC(=O)[C@@H](C)CNC(C)=O,0.0
CC(C)[C@@]1(N)C[C@H](C(=O)O)NCS1,9.2
NS(=O)(=O)[C@@H]1CC[C@H]2CNCC[C@H]21,22.6
CS(=O)(=O)[C@@H]1C[C@H]2NCC[C@H]2CN1,34.4
CN[C@@]12CCC[C@]1(S(N)(=O)=O)CC2,36.9
OCC[C@@H]1CN[C@H](S)C[C@@H]1/C=N/O,65.4
CN(C/C=N/O)[C@@H]1CCCCSO1,87.0
NCOCC[C@@H]1CS[C@@H]2[C@@H](NO)[C@H]12,89.5